Reaction enthalpies from bond strengths, computed (isolated molecules, 298.15 K, bond dissociation enthalpies in kcal/mol, from a machine-learned potential, ±0.6 kcal/mol)

CC(=O)NCC(C)CNC(C)=O + CCl -> C + CC(=O)NCC(C)C(Cl)NC(C)=O; broken H-C in CC(=O)NCC(C)CNC(C)=O 94.7, C-Cl in CCl 83.6; formed H-C in C 104.7, C-Cl in CC(=O)NCC(C)C(Cl)NC(C)=O 80.7; ΔH 178.3 - 185.4 = -7.1 kcal/mol